## Calculated bonds broken and formed (gas phase, 298.15 K, bond dissociation enthalpies in kcal/mol, ±0.6 kcal/mol)

OB(O)C(O)Cc1ccc(C(F)(F)F)cc1 + hydrogen chloride (Cl) -> FC(F)(F)c1ccc(CCl)cc1 + OCB(O)O: ΔH 11.4 kcal/mol
  broken: C-C in OB(O)C(O)Cc1ccc(C(F)(F)F)cc1 66.0, Cl-H in hydrogen chloride (Cl) 103.0
  formed: C-Cl in FC(F)(F)c1ccc(CCl)cc1 71.0, C-H in OCB(O)O 86.6

OB(O)CC(O)C1CO1 + hydrogen peroxide (OO) -> OC(O)C1CO1 + OCB(O)O: ΔH -52.7 kcal/mol
  broken: C-C in OB(O)CC(O)C1CO1 83.1, O-O in hydrogen peroxide (OO) 50.1
  formed: C-O in OC(O)C1CO1 96.5, C-O in OCB(O)O 89.4